# Reaction energies, calculated (isolated molecules, 298.15 K, ±3 kJ/mol)

reaction: reaction enthalpy (kJ/mol)
- SC1CCCC(S)CC1 + ClCl (chlorine) -> SC1CCCC(S)C(Cl)C1 + Cl (hydrogen chloride): -127
- SC1CCCC(S)CC1 + ClCl (chlorine) -> SC1CCC(S)CC(Cl)C1 + Cl (hydrogen chloride): -128
- C#Cc1cocc1C#C + ClCl (chlorine) -> C#Cc1coc(Cl)c1C#C + Cl (hydrogen chloride): -109
- C#Cc1cocc1C#C + O[N+](=O)[O-] (nitric acid) -> C#Cc1coc([N+](=O)[O-])c1C#C + O (water): -92
- C#Cc1cocc1C#C + C (methane) -> C#C (acetylene) + C#Cc1cocc1C: 26
- C#Cc1cocc1C#C + [H][H] (hydrogen) -> C#Cc1cocc1C=C: -176
- CCCC(=O)CC(=O)O + C (methane) -> CCC(=O)O (propionic acid) + CCCC=O: 31
- CCCC(=O)CC(=O)O + [H][H] (hydrogen) -> CCCC(O)CC(=O)O: -74
- CCCC(=O)CC(=O)O + ClCl (chlorine) -> O=C(O)CC(=O)CCCCl + Cl (hydrogen chloride): -122
- CCCC(=O)CC(=O)O + CN (methylamine) -> CCCC(CC(=O)O)=NC + O (water): -11
- O=C(O)CC(=O)[N+](=O)[O-] + O (water) -> O=C(O)CC(=O)O (malonic acid) + O=[NH+][O-]: -44
- O=C(O)CC(=O)[N+](=O)[O-] + ClCl (chlorine) -> O=C(O)C(Cl)C(=O)[N+](=O)[O-] + Cl (hydrogen chloride): -84
- O=C(O)CC(=O)[N+](=O)[O-] + CO (methanol) -> COC(=O)CC(=O)[N+](=O)[O-] + O (water): -24
- O=C(O)CC(=O)[N+](=O)[O-] + CN (methylamine) -> CNC(=O)CC(=O)[N+](=O)[O-] + O (water): -35
- CC(C=O)N(C)C + [H][H] (hydrogen) -> CC(CO)N(C)C: -82
- CC(C=O)N(C)C + CO (methanol) -> COC(O)C(C)N(C)C: -60
- CC(C=O)N(C)C + C#N (hydrogen cyanide) -> CC(C(O)C#N)N(C)C: -68
- CC(C=O)N(C)C + CN (methylamine) -> CN=CC(C)N(C)C + O (water): -21
- COC1CC(C(N)=O)C1 + ClCl (chlorine) -> COC1CC(C(N)=O)C1Cl + Cl (hydrogen chloride): -135
- COC1CC(C(N)=O)C1 + [H][H] (hydrogen) -> COCCC(C)C(N)=O: -137
- COC1CC(C(N)=O)C1 + O (water) -> COC1CC(C(=O)O)C1 + N (ammonia): 4
- COC1CC(C(N)=O)C1 + [H][H] (hydrogen) -> COC(C)CCC(N)=O: -143
- CC(=CP(C)C)B(O)O + Cl (hydrogen chloride) -> CC(B(O)O)C(Cl)P(C)C: -38
- CC(=CP(C)C)B(O)O + C (methane) -> CC (ethane) + CP(C)C=CB(O)O: 22
- CC(=CP(C)C)B(O)O + O (water) -> CP(C)CC(C)(O)B(O)O: -29
- CC(=CP(C)C)B(O)O + [H][H] (hydrogen) -> CC(CP(C)C)B(O)O: -100
- FC(S)CBr + ClCl (chlorine) -> FC(S)C(Cl)Br + Cl (hydrogen chloride): -102
- FC(S)CBr + C (methane) -> CCBr (bromoethane) + FCS: 18
- FC(S)CBr -> C=C(F)S + Br (hydrogen bromide): 64
- FC(S)CBr + ClCl (chlorine) -> FC(S)(Cl)CBr + Cl (hydrogen chloride): -117